Calculated heats of reaction (isolated molecules, 298.15 K, from a machine-learned potential, ±0.6 kcal/mol)

reaction: type; ΔH (kcal/mol)
C=NOC(=O)CC(F)(F)F + chlorine (ClCl) ⇌ C=NOC(=O)C(Cl)C(F)(F)F + hydrogen chloride (Cl): chlorination of a saturated carbon; -20.4
C=NOC(=O)CC(F)(F)F + methane (C) ⇌ C=NOC=O + CCC(F)(F)F: exchange of groups with methane; 2.1
C=NOC(=O)CC(F)(F)F + methane (C) ⇌ C=NOC(=O)CC + fluoroform (FC(F)F): exchange of groups with methane; 4.4
C=NOC(=O)CC(F)(F)F + hydrogen ([H][H]) ⇌ CNOC(=O)CC(F)(F)F: hydrogenation of the C=N bond; -21.9